Calculated effects of one substituent (isolated molecules, 298.15 K, ±2 kJ/mol)

Bond dissociation enthalpy:

substituent: molecule; product; bond dissociation enthalpy (kJ/mol)
bromo: CC(Br)CCCO; CC(Br)[CH]CCO + [H]; 399
methylsulfonyl: CC(CCCO)S(C)(=O)=O; CC([CH]CCO)S(C)(=O)=O + [H]; 402
phenyl: CC(CCCO)c1ccccc1; CC([CH]CCO)c1ccccc1 + [H]; 410
methoxy: COC(C)CCCO; COC(C)[CH]CCO + [H]; 411
chloro: CC(Cl)CCCO; CC(Cl)[CH]CCO + [H]; 413
carboxy: CC(CCCO)C(=O)O; CC([CH]CCO)C(=O)O + [H]; 414
acetyl: CC(=O)C(C)CCCO; CC(=O)C(C)[CH]CCO + [H]; 414
cyano: CC(C#N)CCCO; CC(C#N)[CH]CCO + [H]; 416

substituent: molecule; product; bond dissociation enthalpy (kJ/mol)
cyano: N#CC(O)CBr; N#C[C](O)CBr + [H]; 357
silyl: OC([SiH3])CBr; O[C]([SiH3])CBr + [H]; 365
2-hydroxyethyl: OCCC(O)CBr; OCC[C](O)CBr + [H]; 366
mercapto: OC(S)CBr; O[C](S)CBr + [H]; 370
chloromethyl: OC(CCl)CBr; O[C](CCl)CBr + [H]; 380
H: OCCBr; O[CH]CBr + [H]; 385

Proton affinity:

substituent: molecule; product; proton affinity (kJ/mol)
fluoro: COC(=O)N1CCOC(F)C1; COC(=O)N1CC[OH+]C(F)C1; 770
chloro: COC(=O)N1CCOC(Cl)C1; COC(=O)N1CC[OH+]C(Cl)C1; 775
methoxy: COC(=O)N1CCOC(OC)C1; COC(=O)N1CC[OH+]C(OC)C1; 816
vinyl: C=CC1CN(C(=O)OC)CCO1; C=CC1CN(C(=O)OC)CC[OH+]1; 823
acetyl: COC(=O)N1CCOC(C(C)=O)C1; COC(=O)N1CC[OH+]C(C(C)=O)C1; 830
acetoxy: COC(=O)N1CCOC(OC(C)=O)C1; COC(=O)N1CC[OH+]C(OC(C)=O)C1; 833
cyclopropyl: COC(=O)N1CCOC(C2CC2)C1; COC(=O)N1CC[OH+]C(C2CC2)C1; 836
benzyl: COC(=O)N1CCOC(Cc2ccccc2)C1; COC(=O)N1CC[OH+]C(Cc2ccccc2)C1; 843